Calculated conformers (gas phase, atoms numbered as in the SMILES, hydrogens last, ±0.4 kJ/mol):

C/N=C(/C[SiH3])CCO

conformer	shape	energy above the lowest (kJ/mol)
1	N2-C3-C4-Si5 90°; N2-C3-C6-C7 100°; C3-C6-C7-O8 -61°; C6-C7-O8-H21 62°	0.00
2	N2-C3-C4-Si5 93°; N2-C3-C6-C7 87°; C3-C6-C7-O8 177°; C6-C7-O8-H21 178°	3.28
3	N2-C3-C4-Si5 91°; N2-C3-C6-C7 93°; C3-C6-C7-O8 174°; C6-C7-O8-H21 63°	4.55
4	N2-C3-C4-Si5 93°; N2-C3-C6-C7 91°; C3-C6-C7-O8 -180°; C6-C7-O8-H21 -63°	4.84
5	N2-C3-C4-Si5 -101°; N2-C3-C6-C7 -155°; C3-C6-C7-O8 62°; C6-C7-O8-H21 177°	5.85

C/N=C(\C[SiH3])S(C)(=O)=O

conformer	shape	energy above the lowest (kJ/mol)
1	N2-C3-C4-Si5 90°; N2-C3-S6-C7 0°	0.00
2	N2-C3-C4-Si5 88°; N2-C3-S6-C7 -1°	0.23
3	N2-C3-C4-Si5 -84°; N2-C3-S6-C7 4°	0.41